Computed reaction energies (isolated molecules, 298.15 K, ±2 kJ/mol)

reaction: type | ΔH (kJ/mol)
SCNCCl + chlorine (ClCl) -> SC(Cl)NCCl + hydrogen chloride (Cl): chlorination of a saturated carbon | -114.9
SCNCCl + chlorine (ClCl) -> SCNC(Cl)Cl + hydrogen chloride (Cl): chlorination of a saturated carbon | -109.5
SCNCCl + water (O) -> OCNCS + hydrogen chloride (Cl): exchange of chlorine for hydroxyl | 19.8
SCNCS + chlorine (ClCl) -> SCNC(S)Cl + hydrogen chloride (Cl): chlorination of a saturated carbon | -128.4